## Geometry (computed, gas phase, Å, at the energy minimum)

18
C6H6N2O4
O 0.704 0.537 1.402
H -3.198 0.223 -0.264
O -1.836 1.349 -1.962
O 2.137 0.864 -1.407
C 0.986 1.060 -1.664
H 1.402 0.096 3.295
C -1.402 0.690 -1.023
C 0.646 -1.522 0.528
O 0.547 1.765 -2.683
N -2.213 0.109 -0.121
C 0.425 -0.206 0.298
C 1.126 -0.337 2.352
H -1.866 -0.483 0.609
N -0.033 0.494 -0.822
C 1.107 -1.608 1.881
H 0.517 -2.317 -0.184
H -0.443 1.777 -2.654
H 1.394 -2.492 2.420

Structure: NC(=O)N(C(=O)O)c1ccco1